## Bonds broken and formed, calculated (gas phase, 298.15 K, bond dissociation enthalpies in kJ/mol, from a machine-learned potential, ±3 kJ/mol)

CN(C)c1cnccc1C(F)(F)F + ClCl -> CN(CCl)c1cnccc1C(F)(F)F + Cl
Broken: C-H in CN(C)c1cnccc1C(F)(F)F 385.9, Cl-Cl in ClCl 242.0
Formed: C-Cl in CN(CCl)c1cnccc1C(F)(F)F 337.9, H-Cl in Cl 431.1
ΔH = 627.9 - 769.0 = -141.1 kJ/mol